# Bond lengths and angles, calculated (gas phase, atoms numbered as in the SMILES, hydrogens last)

## NN[C@H]1c2nn[nH]c2C[C@@H]1C=O

{"bond": "N1-N2", "length_angstrom": 1.430}
{"bond": "N2-C3", "length_angstrom": 1.460}
{"bond": "C3-C4", "length_angstrom": 1.496}
{"bond": "C4:N5", "length_angstrom": 1.358}
{"bond": "N5:N6", "length_angstrom": 1.306}
{"bond": "N6:N7", "length_angstrom": 1.360}
{"bond": "N7:C8", "length_angstrom": 1.343}
{"bond": "C8-C9", "length_angstrom": 1.488}
{"bond": "C9-C10", "length_angstrom": 1.552}
{"bond": "C10-C11", "length_angstrom": 1.508}
{"bond": "C11=O12", "length_angstrom": 1.206}
{"bond": "C10-C3", "length_angstrom": 1.568}
{"bond": "C8:C4", "length_angstrom": 1.358}

{"angle": "N1-N2-C3", "value_degrees": 109.6}
{"angle": "N2-C3-C4", "value_degrees": 115.7}
{"angle": "N2-C3-C10", "value_degrees": 111.1}
{"angle": "C4-C3-C10", "value_degrees": 100.5}
{"angle": "C3-C4-N5", "value_degrees": 136.9}
{"angle": "C3-C4-C8", "value_degrees": 112.8}
{"angle": "N5-C4-C8", "value_degrees": 110.1}
{"angle": "C4-N5-N6", "value_degrees": 107.7}
{"angle": "N5-N6-N7", "value_degrees": 107.7}
{"angle": "N6-N7-C8", "value_degrees": 110.4}
{"angle": "N7-C8-C9", "value_degrees": 141.4}
{"angle": "N7-C8-C4", "value_degrees": 104.1}
{"angle": "C9-C8-C4", "value_degrees": 114.3}
{"angle": "C8-C9-C10", "value_degrees": 100.5}

## NN[C@H]1c2nn[nH]c2CC[C@H](OC(F)(F)F)[C@H]1NO

{"bond": "N1-N2", "length_angstrom": 1.435}
{"bond": "N2-C3", "length_angstrom": 1.459}
{"bond": "C3-C4", "length_angstrom": 1.505}
{"bond": "C4:N5", "length_angstrom": 1.364}
{"bond": "N5:N6", "length_angstrom": 1.303}
{"bond": "N6:N7", "length_angstrom": 1.340}
{"bond": "N7:C8", "length_angstrom": 1.352}
{"bond": "C8-C9", "length_angstrom": 1.492}
{"bond": "C9-C10", "length_angstrom": 1.529}
{"bond": "C10-C11", "length_angstrom": 1.525}
{"bond": "C11-O12", "length_angstrom": 1.452}
{"bond": "O12-C13", "length_angstrom": 1.336}
{"bond": "C13-F14", "length_angstrom": 1.341}
{"bond": "C13-F15", "length_angstrom": 1.337}
{"bond": "C13-F16", "length_angstrom": 1.321}
{"bond": "C11-C17", "length_angstrom": 1.536}
{"bond": "C17-N18", "length_angstrom": 1.466}
{"bond": "N18-O19", "length_angstrom": 1.423}
{"bond": "C17-C3", "length_angstrom": 1.541}
{"bond": "C8:C4", "length_angstrom": 1.375}

{"angle": "N1-N2-C3", "value_degrees": 111.4}
{"angle": "N2-C3-C4", "value_degrees": 113.0}
{"angle": "N2-C3-C17", "value_degrees": 112.8}
{"angle": "C4-C3-C17", "value_degrees": 110.5}
{"angle": "C3-C4-N5", "value_degrees": 122.5}
{"angle": "C3-C4-C8", "value_degrees": 128.9}
{"angle": "N5-C4-C8", "value_degrees": 108.6}
{"angle": "C4-N5-N6", "value_degrees": 109.3}
{"angle": "N5-N6-N7", "value_degrees": 106.7}
{"angle": "N6-N7-C8", "value_degrees": 112.1}
{"angle": "N7-C8-C9", "value_degrees": 126.0}
{"angle": "N7-C8-C4", "value_degrees": 103.3}
{"angle": "C9-C8-C4", "value_degrees": 130.7}
{"angle": "C8-C9-C10", "value_degrees": 110.2}

## NN[C@H]1c2nn[nH]c2CC[C@@H](OC(F)(F)F)[C@H]1NO

{"bond": "N1-N2", "length_angstrom": 1.429}
{"bond": "N2-C3", "length_angstrom": 1.477}
{"bond": "C3-C4", "length_angstrom": 1.498}
{"bond": "C4:N5", "length_angstrom": 1.370}
{"bond": "N5:N6", "length_angstrom": 1.299}
{"bond": "N6:N7", "length_angstrom": 1.339}
{"bond": "N7:C8", "length_angstrom": 1.354}
{"bond": "C8-C9", "length_angstrom": 1.491}
{"bond": "C9-C10", "length_angstrom": 1.525}
{"bond": "C10-C11", "length_angstrom": 1.528}
{"bond": "C11-O12", "length_angstrom": 1.450}
{"bond": "O12-C13", "length_angstrom": 1.339}
{"bond": "C13-F14", "length_angstrom": 1.322}
{"bond": "C13-F15", "length_angstrom": 1.346}
{"bond": "C13-F16", "length_angstrom": 1.327}
{"bond": "C11-C17", "length_angstrom": 1.529}
{"bond": "C17-N18", "length_angstrom": 1.461}
{"bond": "N18-O19", "length_angstrom": 1.425}
{"bond": "C17-C3", "length_angstrom": 1.539}
{"bond": "C8:C4", "length_angstrom": 1.378}

{"angle": "N1-N2-C3", "value_degrees": 113.7}
{"angle": "N2-C3-C4", "value_degrees": 113.9}
{"angle": "N2-C3-C17", "value_degrees": 111.9}
{"angle": "C4-C3-C17", "value_degrees": 113.7}
{"angle": "C3-C4-N5", "value_degrees": 119.4}
{"angle": "C3-C4-C8", "value_degrees": 132.2}
{"angle": "N5-C4-C8", "value_degrees": 108.3}
{"angle": "C4-N5-N6", "value_degrees": 109.6}
{"angle": "N5-N6-N7", "value_degrees": 106.5}
{"angle": "N6-N7-C8", "value_degrees": 112.5}
{"angle": "N7-C8-C9", "value_degrees": 122.3}
{"angle": "N7-C8-C4", "value_degrees": 103.1}
{"angle": "C9-C8-C4", "value_degrees": 134.6}
{"angle": "C8-C9-C10", "value_degrees": 114.3}

## NN/C=C/[C@H]1NC[C@H]2CCCN[C@]2(CCO)S1

{"bond": "N1-N2", "length_angstrom": 1.413}
{"bond": "N2-C3", "length_angstrom": 1.390}
{"bond": "C3=C4", "length_angstrom": 1.335}
{"bond": "C4-C5", "length_angstrom": 1.505}
{"bond": "C5-N6", "length_angstrom": 1.444}
{"bond": "N6-C7", "length_angstrom": 1.459}
{"bond": "C7-C8", "length_angstrom": 1.526}
{"bond": "C8-C9", "length_angstrom": 1.527}
{"bond": "C9-C10", "length_angstrom": 1.526}
{"bond": "C10-C11", "length_angstrom": 1.521}
{"bond": "C11-N12", "length_angstrom": 1.463}
{"bond": "N12-C13", "length_angstrom": 1.461}
{"bond": "C13-C14", "length_angstrom": 1.545}
{"bond": "C14-C15", "length_angstrom": 1.522}
{"bond": "C15-O16", "length_angstrom": 1.418}
{"bond": "C13-S17", "length_angstrom": 1.846}
{"bond": "S17-C5", "length_angstrom": 1.870}
{"bond": "C13-C8", "length_angstrom": 1.537}

{"angle": "N1-N2-C3", "value_degrees": 115.3}
{"angle": "N2-C3-C4", "value_degrees": 127.0}
{"angle": "C3-C4-C5", "value_degrees": 123.6}
{"angle": "C4-C5-N6", "value_degrees": 110.4}
{"angle": "C4-C5-S17", "value_degrees": 115.5}
{"angle": "N6-C5-S17", "value_degrees": 112.8}
{"angle": "C5-N6-C7", "value_degrees": 115.0}
{"angle": "N6-C7-C8", "value_degrees": 113.7}
{"angle": "C7-C8-C9", "value_degrees": 113.0}
{"angle": "C7-C8-C13", "value_degrees": 112.9}
{"angle": "C9-C8-C13", "value_degrees": 111.2}
{"angle": "C8-C9-C10", "value_degrees": 110.1}
{"angle": "C9-C10-C11", "value_degrees": 110.9}
{"angle": "C10-C11-N12", "value_degrees": 109.7}

## NN/C=C\[C@H]1NC[C@H]2CCCN[C@]2(CCO)S1

{"bond": "N1-N2", "length_angstrom": 1.417}
{"bond": "N2-C3", "length_angstrom": 1.385}
{"bond": "C3=C4", "length_angstrom": 1.343}
{"bond": "C4-C5", "length_angstrom": 1.501}
{"bond": "C5-N6", "length_angstrom": 1.446}
{"bond": "N6-C7", "length_angstrom": 1.466}
{"bond": "C7-C8", "length_angstrom": 1.530}
{"bond": "C8-C9", "length_angstrom": 1.527}
{"bond": "C9-C10", "length_angstrom": 1.523}
{"bond": "C10-C11", "length_angstrom": 1.523}
{"bond": "C11-N12", "length_angstrom": 1.469}
{"bond": "N12-C13", "length_angstrom": 1.475}
{"bond": "C13-C14", "length_angstrom": 1.538}
{"bond": "C14-C15", "length_angstrom": 1.524}
{"bond": "C15-O16", "length_angstrom": 1.415}
{"bond": "C13-S17", "length_angstrom": 1.839}
{"bond": "S17-C5", "length_angstrom": 1.848}
{"bond": "C13-C8", "length_angstrom": 1.538}

{"angle": "N1-N2-C3", "value_degrees": 118.1}
{"angle": "N2-C3-C4", "value_degrees": 125.6}
{"angle": "C3-C4-C5", "value_degrees": 123.1}
{"angle": "C4-C5-N6", "value_degrees": 112.4}
{"angle": "C4-C5-S17", "value_degrees": 106.6}
{"angle": "N6-C5-S17", "value_degrees": 113.0}
{"angle": "C5-N6-C7", "value_degrees": 113.6}
{"angle": "N6-C7-C8", "value_degrees": 115.1}
{"angle": "C7-C8-C9", "value_degrees": 110.7}
{"angle": "C7-C8-C13", "value_degrees": 113.8}
{"angle": "C9-C8-C13", "value_degrees": 111.5}
{"angle": "C8-C9-C10", "value_degrees": 110.5}
{"angle": "C9-C10-C11", "value_degrees": 110.3}
{"angle": "C10-C11-N12", "value_degrees": 113.6}

## NN/C=C\N1CS[C@](CCO)(NC(=O)n2cnnn2)C1

{"bond": "N1-N2", "length_angstrom": 1.419}
{"bond": "N2-C3", "length_angstrom": 1.384}
{"bond": "C3=C4", "length_angstrom": 1.341}
{"bond": "C4-N5", "length_angstrom": 1.430}
{"bond": "N5-C6", "length_angstrom": 1.456}
{"bond": "C6-S7", "length_angstrom": 1.810}
{"bond": "S7-C8", "length_angstrom": 1.843}
{"bond": "C8-C9", "length_angstrom": 1.538}
{"bond": "C9-C10", "length_angstrom": 1.523}
{"bond": "C10-O11", "length_angstrom": 1.414}
{"bond": "C8-N12", "length_angstrom": 1.458}
{"bond": "N12-C13", "length_angstrom": 1.343}
{"bond": "C13=O14", "length_angstrom": 1.205}
{"bond": "C13-N15", "length_angstrom": 1.437}
{"bond": "N15:C16", "length_angstrom": 1.345}
{"bond": "C16:N17", "length_angstrom": 1.308}
{"bond": "N17:N18", "length_angstrom": 1.366}
{"bond": "N18:N19", "length_angstrom": 1.284}
{"bond": "C8-C20", "length_angstrom": 1.541}
{"bond": "C20-N5", "length_angstrom": 1.464}
{"bond": "N19:N15", "length_angstrom": 1.351}

{"angle": "N1-N2-C3", "value_degrees": 113.5}
{"angle": "N2-C3-C4", "value_degrees": 125.9}
{"angle": "C3-C4-N5", "value_degrees": 122.3}
{"angle": "C4-N5-C6", "value_degrees": 113.4}
{"angle": "C4-N5-C20", "value_degrees": 113.8}
{"angle": "C6-N5-C20", "value_degrees": 106.1}
{"angle": "N5-C6-S7", "value_degrees": 104.4}
{"angle": "C6-S7-C8", "value_degrees": 92.2}
{"angle": "S7-C8-C9", "value_degrees": 111.2}
{"angle": "S7-C8-N12", "value_degrees": 111.9}
{"angle": "S7-C8-C20", "value_degrees": 105.0}
{"angle": "C9-C8-N12", "value_degrees": 105.4}
{"angle": "C9-C8-C20", "value_degrees": 113.6}
{"angle": "N12-C8-C20", "value_degrees": 109.9}